Calculated geometry (gas phase, Å, at the energy minimum):

CC(=O)N[C@@H]1CC[C@@H]([C@H](N)C(F)F)C[C@H]1Cc1nnns1, C12H19F2N5OS

Rotational constants (GHz): 0.385, 0.182, 0.138

40
C12H19F2N5OS
H 1.8287 -2.6902 -1.9702
C -0.7980 0.1162 -0.4582
N -1.8246 -3.6720 2.1000
C -3.5587 2.9667 2.0043
F 3.7450 -2.7060 -2.4762
N -1.7452 -3.0866 -0.0472
H 0.5104 -1.5103 0.0863
N -1.6482 -4.0581 0.8927
N -1.6027 1.9776 0.9606
O -2.8307 0.7219 2.3795
H -3.3655 3.7790 1.3069
H 1.5951 0.6372 -1.7779
C -0.5378 1.0054 0.7611
F 2.2721 -1.3850 -3.4083
C 0.7787 1.7582 0.6034
H -4.5868 2.6312 1.8979
H -0.9143 0.7917 -1.3137
C 2.9038 -0.9334 -1.1770
H 4.8792 -0.6982 -1.6175
H -2.3625 -1.0430 -1.3677
N 4.0587 -0.1157 -1.5152
C 2.6154 -1.9867 -2.2332
H 2.0807 0.1540 1.1874
C 1.9455 0.8222 0.3301
C 1.6971 -0.0287 -0.9124
H 2.8692 1.3856 0.2154
C -2.1084 -0.6897 -0.3688
S -2.1397 -2.0310 2.1770
H -1.4863 2.8876 0.5508
C -2.6429 1.7861 1.8062
H 0.1550 -1.3932 -1.6243
H 0.6803 2.4616 -0.2320
H -2.9169 -0.0540 -0.0157
H 3.1355 -1.4839 -0.2603
C 0.3929 -0.8006 -0.7399
H -3.4312 3.3331 3.0215
H 0.9624 2.3492 1.5019
H 3.9046 0.3271 -2.4134
H -0.5022 0.3874 1.6619
C -2.0073 -1.9132 0.4844

C=C[C@@H]1CCC(=O)[C@H](O)C1, C8H12O2

Rotational constants (GHz): 2.569, 0.858, 0.689

22
C8H12O2
H 0.2890 -4.1794 0.7735
H 1.6891 2.9513 -1.0411
C -0.3001 2.0443 -0.4980
H 0.0979 -2.8648 2.0573
H -1.6462 1.4562 1.0198
H -1.3090 -0.3980 -1.3833
C -0.0373 -0.7358 0.3182
C -1.5200 1.2871 -0.0534
H 1.2244 -0.0857 -1.3132
O 2.0896 2.2692 -0.4845
H 0.9835 1.6889 1.1445
H -0.0891 -0.5843 1.4022
C 0.1255 -2.2015 0.0599
H 0.2049 -2.4965 -0.9825
C 1.0197 1.5470 0.0556
C 1.1548 0.0524 -0.2304
H -2.1887 -0.7609 0.0922
C -1.3347 -0.2133 -0.3055
H 2.0884 -0.3048 0.2028
H -2.3907 1.6870 -0.5681
C 0.1727 -3.1324 1.0112
O -0.3236 2.9741 -1.2772

CS(=O)(=O)COC(=S)CCl, C4H7ClO3S2

Rotational constants (GHz): 1.263, 0.489, 0.392

17
C4H7ClO3S2
H 2.5027 -0.8982 1.5547
C 1.6036 -1.4188 1.8745
H -1.4184 -0.8579 -0.7311
H -0.4143 1.9412 0.5945
C 0.6967 -1.6498 0.7004
H 1.8446 -2.3616 2.3471
Cl 0.7958 -0.3853 3.0827
O 0.4558 -0.4894 0.0841
H -0.0444 -1.1062 -1.8443
H -1.1617 3.1087 -0.5344
C -0.4297 -0.5049 -1.0208
O -1.5640 1.1441 -2.6246
O 0.7787 1.6246 -1.9372
S -0.5411 1.1741 -1.6243
S 0.1287 -3.1008 0.2542
H -2.1121 1.7121 0.0451
C -1.1209 2.0681 -0.2207

C=C[C@@H](OC/C=C/C(=C)C)OC(F)(F)F, C10H13F3O2

Rotational constants (GHz): 0.891, 0.317, 0.290

28
C10H13F3O2
C -1.0772 1.3915 3.0356
C -0.6630 1.2954 -2.4192
C 0.0278 -0.7452 3.6452
H 0.3993 -2.2636 -1.0204
C -0.7887 -0.2521 1.2811
H 1.0439 -0.9865 3.3304
H -0.9760 1.7432 4.0523
C -0.5380 -1.8554 -0.6348
F 2.5820 -0.9971 -1.6065
C -0.3980 2.5194 -1.9737
H -1.5545 2.0493 2.3218
C -0.3726 -1.4260 0.7918
H -1.2883 -2.6420 -0.7107
H 0.3141 2.6822 -1.1754
C 2.1220 -0.4223 -2.7314
F 2.5156 0.8554 -2.6835
H -1.3684 1.1118 -3.2187
O 0.8012 -0.5566 -2.8699
F 2.7167 -1.0038 -3.7574
C -0.0142 0.0858 -1.8435
H -0.5206 -1.6852 3.7196
C -0.6316 0.1813 2.6680
H -0.8787 3.3883 -2.3974
H 0.1166 -2.1470 1.4368
H -1.2821 0.4464 0.6138
H 0.6383 0.3366 -1.0042
O -0.9973 -0.8097 -1.4831
H 0.0718 -0.2940 4.6333